# Bond lengths and angles of C#CC/C(=N\Cc1ccc(OC)cc1)OC, calculated (gas phase, atoms numbered as in the SMILES, hydrogens last)

bond     length (Å)
C1#C2    1.205
C2-C3    1.462
C3-C4    1.514
C4=N5    1.265
N5-C6    1.461
C6-C7    1.509
C7:C8    1.400
C8:C9    1.382
C9:C10   1.398
C10-O11  1.361
O11-C12  1.413
C10:C13  1.389
C13:C14  1.397
C4-O15   1.346
O15-C16  1.427
C14:C7   1.387

angle       value (degrees)
C1-C2-C3    179.4
C2-C3-C4    112.2
C3-C4-N5    128.2
C3-C4-O15   110.4
N5-C4-O15   121.4
C4-N5-C6    117.7
N5-C6-C7    112.6
C6-C7-C8    120.9
C6-C7-C14   120.9
C8-C7-C14   118.2
C7-C8-C9    121.0
C8-C9-C10   120.2
C9-C10-O11  115.7
C9-C10-C13  119.7